# Electron affinities of radicals (computed, gas phase, 298.15 K, machine-learned potential, ±1.9 kJ/mol)

radical: anion; electron affinity (kJ/mol)
C1Cc2snnc2C[N]1: C1Cc2snnc2C[N-]1; 141.1
C1[N]C2CCC2CO1: C1[N-]C2CCC2CO1; 114.7
C1[N]C2CCC2O1: C1[N-]C2CCC2O1; 110.5